Conformers (calculated, gas phase, atoms numbered as in the SMILES, hydrogens last, machine-learned potential, ±0.1 kcal/mol)

COc1cc2[nH]c(CC[C@H]3CCC[C@H](F)O3)c(C=O)c2cc1NO:

| conformer | shape | energy above the lowest (kcal/mol) |
| --- | --- | --- |
| 1 | C1-O2-C3-C4 2°; N6-C7-C8-C9 100°; C7-C8-C9-C10 -178°; C8-C9-C10-C11 -62°; C7-C17-C18-O19 4°; C9 on C10 equatorial; F15 on C14 axial | 0.00 |
| 2 | C1-O2-C3-C4 -2°; N6-C7-C8-C9 -59°; C7-C8-C9-C10 -56°; C8-C9-C10-C11 -51°; C7-C17-C18-O19 -2°; C9 on C10 equatorial; F15 on C14 axial | 0.15 |
| 3 | C1-O2-C3-C4 -2°; N6-C7-C8-C9 79°; C7-C8-C9-C10 -172°; C8-C9-C10-C11 -61°; C7-C17-C18-O19 180°; C9 on C10 equatorial; F15 on C14 axial | 1.01 |
| 4 | C1-O2-C3-C4 -95°; N6-C7-C8-C9 -93°; C7-C8-C9-C10 68°; C8-C9-C10-C11 168°; C7-C17-C18-O19 -179°; C9 on C10 equatorial; F15 on C14 axial | 2.10 |
| 5 | C1-O2-C3-C4 0°; N6-C7-C8-C9 106°; C7-C8-C9-C10 -61°; C8-C9-C10-C11 -55°; C7-C17-C18-O19 1°; C9 on C10 equatorial; F15 on C14 axial | 2.22 |

COc1cc2[nH]c(CC[C@H]3CCC[C@@H](F)O3)c(C=O)c2cc1NO:

| conformer | shape | energy above the lowest (kcal/mol) |
| --- | --- | --- |
| 1 | C1-O2-C3-C4 0°; N6-C7-C8-C9 -63°; C7-C8-C9-C10 98°; C8-C9-C10-C11 178°; C7-C17-C18-O19 0°; C9 on C10 equatorial; F15 on C14 equatorial; hydrogen bond N6-H···O16 1.98 Å | 0.00 |
| 2 | C1-O2-C3-C4 0°; N6-C7-C8-C9 -100°; C7-C8-C9-C10 60°; C8-C9-C10-C11 -79°; C7-C17-C18-O19 -4° | 1.30 |
| 3 | C1-O2-C3-C4 -92°; N6-C7-C8-C9 -59°; C7-C8-C9-C10 99°; C8-C9-C10-C11 179°; C7-C17-C18-O19 0°; C9 on C10 equatorial; F15 on C14 equatorial; hydrogen bond N6-H···O16 1.97 Å | 1.73 |
| 4 | C1-O2-C3-C4 0°; N6-C7-C8-C9 -101°; C7-C8-C9-C10 -171°; C8-C9-C10-C11 76°; C7-C17-C18-O19 -2°; C9 on C10 axial; F15 on C14 axial | 2.18 |
| 5 | C1-O2-C3-C4 -1°; N6-C7-C8-C9 -102°; C7-C8-C9-C10 58°; C8-C9-C10-C11 64°; C7-C17-C18-O19 -3°; C9 on C10 equatorial; F15 on C14 equatorial | 3.80 |

COc1cc2c(c(C(=O)Oc3cn[nH]c3)n1)C[C@H]2F:

| conformer | shape | energy above the lowest (kcal/mol) |
| --- | --- | --- |
| 1 | C1-O2-C3-C4 179°; C6-C7-C8-O9 0°; C7-C8-O10-C11 -179°; C8-O10-C11-C12 179° | 0.00 |
| 2 | C1-O2-C3-C4 180°; C6-C7-C8-O9 2°; C7-C8-O10-C11 179°; C8-O10-C11-C12 0° | 1.42 |
| 3 | C1-O2-C3-C4 180°; C6-C7-C8-O9 180°; C7-C8-O10-C11 -179°; C8-O10-C11-C12 -2° | 1.91 |

COc1cc2c(cn1)C[C@H](N(C)c1ccc3c(c1P(C)C)CC3)C2:

| conformer | shape | energy above the lowest (kcal/mol) |
| --- | --- | --- |
| 1 | C1-O2-C3-C4 -180°; C9-C10-N11-C12 63°; C10-N11-C13-C14 -64°; C17-C18-P19-C20 -15° | 0.00 |
| 2 | C1-O2-C3-C4 180°; C9-C10-N11-C12 178°; C10-N11-C13-C14 40°; C17-C18-P19-C20 -10° | 0.28 |
| 3 | C1-O2-C3-C4 180°; C9-C10-N11-C12 -55°; C10-N11-C13-C14 -95°; C17-C18-P19-C20 -8° | 1.20 |
| 4 | C1-O2-C3-C4 179°; C9-C10-N11-C12 67°; C10-N11-C13-C14 -51°; C17-C18-P19-C20 -129° | 2.96 |